Effects of one substituent (computed, isolated molecules, 298.15 K, machine-learned potential, ±2 kJ/mol)

**Bond dissociation enthalpy**

substituent: molecule | product | bond dissociation enthalpy (kJ/mol)
hydroxymethyl: O=CN(CCO)Cc1cccs1 | [CH]=O + OCC[N]Cc1cccs1 | 395
4-pyridyl: O=CN(Cc1ccncc1)Cc1cccs1 | [CH]=O + c1csc(C[N]Cc2ccncc2)c1 | 402
4-fluorophenyl: O=CN(Cc1ccc(F)cc1)Cc1cccs1 | [CH]=O + Fc1ccc(C[N]Cc2cccs2)cc1 | 406
H: CN(C=O)Cc1cccs1 | C[N]Cc1cccs1 + [CH]=O | 396
4-methoxyphenyl: COc1ccc(CN(C=O)Cc2cccs2)cc1 | COc1ccc(C[N]Cc2cccs2)cc1 + [CH]=O | 406
bromo: O=CN(CBr)Cc1cccs1 | [CH]=O + BrC[N]Cc1cccs1 | 399
nitro: O=CN(Cc1cccs1)C[N+](=O)[O-] | [CH]=O + O=[N+]([O-])C[N]Cc1cccs1 | 409

**Deprotonation enthalpy**

substituent: molecule | product | deprotonation enthalpy (kJ/mol)
acetoxy: CC(=O)Oc1cccc(NC(=O)CC2CC2)c1 | CC(=O)Oc1cccc([N-]C(=O)CC2CC2)c1 | 1435
hydroxymethyl: O=C(CC1CC1)Nc1cccc(CO)c1 | O=C(CC1CC1)[N-]c1cccc(CO)c1 | 1444
tert-butyl: CC(C)(C)c1cccc(NC(=O)CC2CC2)c1 | CC(C)(C)c1cccc([N-]C(=O)CC2CC2)c1 | 1458
carboxy: O=C(CC1CC1)Nc1cccc(C(=O)O)c1 | O=C(CC1CC1)[N-]c1cccc(C(=O)O)c1 | 1435
isopropyl: CC(C)c1cccc(NC(=O)CC2CC2)c1 | CC(C)c1cccc([N-]C(=O)CC2CC2)c1 | 1456
trifluoromethyl: O=C(CC1CC1)Nc1cccc(C(F)(F)F)c1 | O=C(CC1CC1)[N-]c1cccc(C(F)(F)F)c1 | 1428
methylsulfonyl: CS(=O)(=O)c1cccc(NC(=O)CC2CC2)c1 | CS(=O)(=O)c1cccc([N-]C(=O)CC2CC2)c1 | 1416
vinyl: C=Cc1cccc(NC(=O)CC2CC2)c1 | C=Cc1cccc([N-]C(=O)CC2CC2)c1 | 1451
fluoro: O=C(CC1CC1)Nc1cccc(F)c1 | O=C(CC1CC1)[N-]c1cccc(F)c1 | 1441
H: O=C(CC1CC1)Nc1ccccc1 | O=C(CC1CC1)[N-]c1ccccc1 | 1458
methylthio: CSc1cccc(NC(=O)CC2CC2)c1 | CSc1cccc([N-]C(=O)CC2CC2)c1 | 1446
acetyl: CC(=O)c1cccc(NC(=O)CC2CC2)c1 | CC(=O)c1cccc([N-]C(=O)CC2CC2)c1 | 1433
methyl: Cc1cccc(NC(=O)CC2CC2)c1 | Cc1cccc([N-]C(=O)CC2CC2)c1 | 1461
amino: Nc1cccc(NC(=O)CC2CC2)c1 | Nc1cccc([N-]C(=O)CC2CC2)c1 | 1463
ethynyl: C#Cc1cccc(NC(=O)CC2CC2)c1 | C#Cc1cccc([N-]C(=O)CC2CC2)c1 | 1443
chloro: O=C(CC1CC1)Nc1cccc(Cl)c1 | O=C(CC1CC1)[N-]c1cccc(Cl)c1 | 1436
ethyl: CCc1cccc(NC(=O)CC2CC2)c1 | CCc1cccc([N-]C(=O)CC2CC2)c1 | 1459
nitro: O=C(CC1CC1)Nc1cccc([N+](=O)[O-])c1 | O=C(CC1CC1)[N-]c1cccc([N+](=O)[O-])c1 | 1414
cyclopropyl: O=C(CC1CC1)Nc1cccc(C2CC2)c1 | O=C(CC1CC1)[N-]c1cccc(C2CC2)c1 | 1452
bromo: O=C(CC1CC1)Nc1cccc(Br)c1 | O=C(CC1CC1)[N-]c1cccc(Br)c1 | 1434
dimethylamino: CN(C)c1cccc(NC(=O)CC2CC2)c1 | CN(C)c1cccc([N-]C(=O)CC2CC2)c1 | 1466
cyano: N#Cc1cccc(NC(=O)CC2CC2)c1 | N#Cc1cccc([N-]C(=O)CC2CC2)c1 | 1415
carbamoyl: NC(=O)c1cccc(NC(=O)CC2CC2)c1 | NC(=O)c1cccc([N-]C(=O)CC2CC2)c1 | 1430
methoxy: COc1cccc(NC(=O)CC2CC2)c1 | COc1cccc([N-]C(=O)CC2CC2)c1 | 1454
hydroxy: O=C(CC1CC1)Nc1cccc(O)c1 | O=C(CC1CC1)[N-]c1cccc(O)c1 | 1450
mercapto: O=C(CC1CC1)Nc1cccc(S)c1 | O=C(CC1CC1)[N-]c1cccc(S)c1 | 1442
formyl: O=Cc1cccc(NC(=O)CC2CC2)c1 | O=Cc1cccc([N-]C(=O)CC2CC2)c1 | 1429
methoxycarbonyl: COC(=O)c1cccc(NC(=O)CC2CC2)c1 | COC(=O)c1cccc([N-]C(=O)CC2CC2)c1 | 1441
aminomethyl: NCc1cccc(NC(=O)CC2CC2)c1 | NCc1cccc([N-]C(=O)CC2CC2)c1 | 1448
acetamido: CC(=O)Nc1cccc(NC(=O)CC2CC2)c1 | CC(=O)Nc1cccc([N-]C(=O)CC2CC2)c1 | 1442